# Calculated acidities (gas phase, 298.15 K, machine-learned potential, ±0.5 kcal/mol)

## OCc1nccc(S)n1

ion formed	atom	deprotonation enthalpy (kcal/mol)
OCc1nccc([S-])n1	S	325.6
[O-]Cc1nccc(S)n1	O	372.8

## C=CN(C)CC#N

ion formed	atom	deprotonation enthalpy (kcal/mol)
C=CN(C)[CH-]C#N	C	366.1

## CC(=O)CCON=O

ion formed	atom	deprotonation enthalpy (kcal/mol)
CC(=O)[CH-]CON=O	C	352.6
[CH2-]C(=O)CCON=O	C	358.6

## C=CC(C)C[N+](=O)[O-]

ion formed	atom	deprotonation enthalpy (kcal/mol)
C=CC(C)[CH-][N+](=O)[O-]	C	354.1

## CNc1nscc1Cl

ion formed	atom	deprotonation enthalpy (kcal/mol)
C[N-]c1nscc1Cl	N	356.6

## N#Cc1ccc(O)nn1

ion formed	atom	deprotonation enthalpy (kcal/mol)
N#Cc1ccc([O-])nn1	O	325.6

## COCC=NCC(N)=O

ion formed	atom	deprotonation enthalpy (kcal/mol)
COCC=N[CH-]C(N)=O	C	353.5
COCC=NCC([NH-])=O	N	356.3

## CN(C)C1CCC1N

ion formed	atom	deprotonation enthalpy (kcal/mol)
CN(C)C1CCC1[NH-]	N	389.9